Calculated positions (Å), relaxed positions (Å), forces (eV/Å, ±0.009) and work on the way back, half of force times distance (eV), distorted molecules. Atoms in the order of the SMILES, hydrogens last

C[S@](=O)CC(=O)/C=C/c1ccc(C#N)cc1

Positions:
C1 3.855 -1.313 -0.027
S2 2.963 -1.572 -1.387
O3 2.284 -0.393 -1.888
C4 1.696 -2.736 -0.752
C5 1.288 -2.347 0.524
O6 1.735 -2.988 1.570
C7 0.125 -1.329 0.850
C8 -0.232 -0.491 -0.120
C9 -1.095 0.593 -0.002
C10 -1.160 1.526 -1.077
C11 -2.113 2.576 -0.939
C12 -2.964 2.734 0.181
C13 -3.830 3.883 0.309
N14 -4.629 4.741 0.365
C15 -2.921 1.817 1.190
C16 -2.045 0.697 1.097
H17 4.717 -0.739 -0.174
H18 3.273 -0.702 0.807
H19 4.236 -2.246 0.468
H20 0.978 -2.718 -1.534
H21 2.188 -3.766 -0.685
H22 -0.194 -1.302 1.793
H23 0.221 -0.570 -1.113
H24 -0.556 1.438 -1.952
H25 -2.160 3.336 -1.747
H26 -3.424 1.914 1.971
H27 -2.069 -0.020 1.894

Relaxed positions:
C1 3.895 -1.291 0.046
S2 2.974 -1.611 -1.459
O3 2.317 -0.337 -1.840
C4 1.707 -2.726 -0.751
C5 1.207 -2.380 0.635
O6 1.681 -2.962 1.596
C7 0.183 -1.344 0.819
C8 -0.220 -0.517 -0.158
C9 -1.177 0.579 -0.006
C10 -1.238 1.547 -1.014
C11 -2.110 2.621 -0.915
C12 -2.944 2.730 0.197
C13 -3.854 3.833 0.303
N14 -4.588 4.725 0.388
C15 -2.901 1.763 1.207
C16 -2.024 0.699 1.102
H17 4.756 -0.697 -0.247
H18 3.269 -0.732 0.739
H19 4.211 -2.234 0.488
H20 0.921 -2.734 -1.504
H21 2.179 -3.707 -0.702
H22 -0.178 -1.259 1.836
H23 0.233 -0.600 -1.138
H24 -0.583 1.458 -1.869
H25 -2.151 3.372 -1.692
H26 -3.557 1.854 2.060
H27 -2.007 -0.050 1.880

Forces:
C1 -0.028 0.975 6.253
S2 -0.053 -2.889 -3.869
O3 -0.707 1.697 0.106
C4 2.442 -1.656 -1.774
C5 -2.898 -1.054 8.046
O6 -0.925 2.281 -3.570
C7 3.931 -1.853 -4.726
C8 1.374 -1.138 -0.886
C9 -3.292 1.826 0.606
C10 -2.238 0.768 2.329
C11 0.663 0.415 -1.128
C12 0.831 0.777 -1.247
C13 -1.157 0.703 -0.367
N14 1.255 -1.077 0.025
C15 5.372 -3.093 -5.496
C16 0.533 1.868 -1.544
H17 1.190 0.952 -0.955
H18 0.914 -1.297 -1.520
H19 -0.792 0.512 -0.671
H20 -0.767 0.046 -0.525
H21 -0.587 1.487 -0.160
H22 -1.057 0.000 3.620
H23 0.082 -0.167 0.447
H24 0.372 -0.029 -0.274
H25 -0.067 -0.599 0.671
H26 -4.549 0.829 6.504
H27 0.160 -0.283 0.106

Work:
C1 0.238
S2 0.195
O3 0.038
C4 0.004
C5 0.581
O6 0.008
C7 0.201
C8 0.040
C9 0.121
C10 0.169
C11 -0.003
C12 -0.003
C13 -0.003
N14 0.035
C15 0.091
C16 0.004
H17 0.078
H18 0.069
H19 0.006
H20 0.014
H21 0.048
H22 0.069
H23 -0.003
H24 -0.017
H25 0.007
H26 0.567
H27 0.008

Sum of the work: 2.564 eV. Energy above the relaxed shape: 2.487 eV

COc1ccc([C@H](C=O)/C=C/C(=O)O)cc1

Positions:
C1 1.209 -4.201 1.387
O2 0.729 -3.784 0.202
C3 0.685 -2.619 -0.073
C4 1.052 -1.564 0.977
C5 0.916 -0.041 0.462
C6 0.536 0.339 -0.947
C7 0.385 1.663 -1.102
C8 1.764 2.251 -0.819
O9 1.988 3.425 -0.249
C10 -0.680 2.484 -0.607
C11 -1.642 1.921 0.179
C12 -2.774 2.795 0.620
O13 -2.877 4.150 0.588
O14 -3.657 2.187 1.404
C15 0.163 -0.698 -1.848
C16 0.164 -1.949 -1.312
H17 2.184 -3.892 1.554
H18 0.980 -5.177 1.526
H19 0.608 -3.814 2.123
H20 1.346 -1.710 1.806
H21 1.211 0.680 1.005
H22 0.429 1.851 -2.276
H23 2.571 1.940 -1.416
H24 -0.667 3.645 -0.899
H25 -1.747 0.894 0.369
H26 -4.381 2.604 1.753
H27 -0.071 -0.500 -2.818
H28 -0.031 -2.862 -2.103

Relaxed positions:
C1 1.096 -4.165 1.457
O2 0.667 -3.763 0.169
C3 0.647 -2.430 -0.085
C4 1.014 -1.448 0.831
C5 0.951 -0.107 0.459
C6 0.530 0.273 -0.811
C7 0.453 1.734 -1.185
C8 1.785 2.396 -0.874
O9 1.924 3.347 -0.147
C10 -0.688 2.491 -0.574
C11 -1.685 1.943 0.121
C12 -2.767 2.798 0.649
O13 -2.882 3.986 0.485
O14 -3.654 2.075 1.368
C15 0.172 -0.726 -1.718
C16 0.224 -2.063 -1.364
H17 2.122 -3.851 1.646
H18 1.040 -5.247 1.465
H19 0.444 -3.760 2.233
H20 1.343 -1.705 1.825
H21 1.226 0.651 1.182
H22 0.354 1.795 -2.277
H23 2.652 1.921 -1.365
H24 -0.697 3.565 -0.722
H25 -1.739 0.884 0.327
H26 -4.320 2.702 1.676
H27 -0.160 -0.452 -2.711
H28 -0.055 -2.840 -2.060

Forces:
C1 -0.289 0.726 0.950
O2 -0.947 -7.667 -2.581
C3 -0.212 14.438 0.769
C4 -5.156 4.878 -15.522
C5 -2.016 -9.330 -5.915
C6 -0.084 -8.025 5.080
C7 3.017 6.135 -4.643
C8 -0.082 7.657 1.838
O9 -1.325 -5.411 -1.787
C10 -2.225 1.938 1.160
C11 -0.828 3.306 -1.397
C12 -0.703 7.463 1.876
O13 1.058 -6.824 -0.905
O14 2.930 -4.126 -1.547
C15 1.309 0.734 4.831
C16 0.690 -7.260 -1.794
H17 2.061 0.170 0.198
H18 0.293 -3.324 -0.348
H19 -1.295 1.699 2.122
H20 3.880 -1.982 10.806
H21 1.931 4.948 4.369
H22 -0.268 -0.052 1.665
H23 1.145 -1.379 -0.484
H24 -0.183 -2.891 0.982
H25 0.199 -1.119 0.322
H26 -2.195 2.641 0.741
H27 -0.829 0.333 -2.501
H28 0.125 2.322 1.714

Work:
C1 0.063
O2 -0.009
C3 1.364
C4 1.514
C5 0.281
C6 0.611
C7 0.513
C8 0.504
O9 0.162
C10 0.035
C11 0.095
C12 0.036
O13 0.604
O14 0.263
C15 0.310
C16 0.481
H17 -0.051
H18 0.136
H19 0.269
H20 0.092
H21 0.329
H22 0.011
H23 0.047
H24 0.205
H25 0.000
H26 0.034
H27 -0.089
H28 0.061

Sum of the work: 7.869 eV. Energy above the relaxed shape: 7.937 eV

C[Si](C)(C)/C=N\Cc1ccc(Cl)cc1

Positions:
C1 -1.040 -3.082 -0.792
Si2 -1.008 -1.883 0.730
C3 0.767 -1.451 1.084
C4 -1.709 -2.689 2.191
C5 -2.053 -0.252 0.380
N6 -1.781 0.681 -0.396
C7 -0.706 0.564 -1.362
C8 0.406 1.629 -1.071
C9 1.427 1.748 -1.894
C10 2.461 2.645 -1.610
C11 2.526 3.463 -0.418
Cl12 3.527 4.612 -0.169
C13 1.260 3.318 0.390
C14 0.256 2.449 0.109
H15 -0.543 -2.683 -1.629
H16 -0.518 -4.021 -0.406
H17 -2.028 -3.262 -0.983
H18 1.315 -0.988 0.318
H19 0.805 -0.683 1.901
H20 1.311 -2.329 1.450
H21 -1.791 -1.996 3.022
H22 -2.965 -2.910 1.991
H23 -1.271 -3.502 2.517
H24 -2.847 -0.174 1.008
H25 -0.205 -0.350 -1.221
H26 -1.036 0.768 -2.403
H27 1.567 1.101 -2.796
H28 3.331 2.830 -2.246
H29 1.222 4.021 1.255
H30 -0.596 2.295 0.775

Relaxed positions:
C1 -1.035 -3.051 -0.722
Si2 -0.977 -1.865 0.722
C3 0.780 -1.400 1.150
C4 -1.794 -2.659 2.201
C5 -2.011 -0.300 0.379
N6 -1.833 0.661 -0.447
C7 -0.695 0.590 -1.342
C8 0.358 1.623 -1.016
C9 1.463 1.751 -1.860
C10 2.471 2.664 -1.590
C11 2.368 3.464 -0.459
Cl12 3.619 4.614 -0.115
C13 1.281 3.359 0.394
C14 0.279 2.434 0.111
H15 -0.513 -2.668 -1.599
H16 -0.573 -4.000 -0.446
H17 -2.067 -3.255 -1.012
H18 1.318 -0.967 0.307
H19 0.800 -0.671 1.961
H20 1.330 -2.283 1.482
H21 -1.812 -1.980 3.055
H22 -2.824 -2.943 1.978
H23 -1.258 -3.558 2.503
H24 -2.893 -0.170 1.017
H25 -0.224 -0.400 -1.351
H26 -1.064 0.777 -2.352
H27 1.538 1.127 -2.742
H28 3.325 2.762 -2.243
H29 1.217 3.993 1.266
H30 -0.575 2.352 0.767

Forces:
C1 2.302 -0.253 3.384
Si2 0.418 0.322 -2.254
C3 -0.421 0.381 2.101
C4 -6.478 3.476 -1.184
C5 3.067 -3.140 -0.243
N6 -0.570 2.012 -2.017
C7 0.740 2.233 0.600
C8 -4.318 -0.613 2.703
C9 3.113 -0.064 -2.247
C10 1.959 2.053 1.656
C11 -8.592 -6.547 -2.128
Cl12 4.313 4.391 1.116
C13 3.057 2.107 0.558
C14 0.483 -1.270 -1.227
H15 0.627 0.369 -1.016
H16 -0.709 1.045 -0.789
H17 -2.474 -0.798 -0.774
H18 0.675 0.356 -1.360
H19 -0.110 -0.678 -0.372
H20 -0.048 0.107 -0.121
H21 0.229 0.248 0.172
H22 3.579 0.280 0.386
H23 2.093 -4.317 1.444
H24 -2.558 0.793 1.829
H25 0.513 -1.583 -0.527
H26 -0.157 -0.545 0.771
H27 -0.427 0.653 0.834
H28 -0.429 -0.551 -0.293
H29 -0.193 -0.759 -0.578
H30 0.319 0.293 -0.426

Work:
C1 0.120
Si2 0.018
C3 0.076
C4 0.322
C5 0.140
N6 0.046
C7 0.039
C8 0.180
C9 0.018
C10 0.046
C11 0.719
Cl12 0.233
C13 0.076
C14 0.014
H15 -0.003
H16 0.046
H17 0.057
H18 0.012
H19 -0.015
H20 0.000
H21 0.002
H22 0.245
H23 0.124
H24 0.069
H25 0.069
H26 0.019
H27 0.037
H28 0.020
H29 0.008
H30 0.013

Sum of the work: 2.752 eV. Energy above the relaxed shape: 2.749 eV

O=C(O)[C@H](N[SiH3])C(F)F

Positions:
O1 -1.502 0.773 2.364
C2 -0.727 0.043 1.642
O3 -0.090 -0.992 2.404
C4 -0.505 0.305 0.211
N5 0.713 -0.504 -0.133
Si6 0.539 -1.418 -1.705
C7 -0.263 1.804 0.097
F8 1.034 2.135 0.509
F9 -0.198 1.945 -1.281
H10 0.388 -1.363 1.535
H11 -1.449 0.023 -0.282
H12 1.556 -0.272 0.045
H13 1.633 -2.124 -1.819
H14 -0.696 -2.110 -1.681
H15 0.372 -0.466 -2.866
H16 -1.024 2.323 0.457

Relaxed positions:
O1 -1.486 0.748 2.418
C2 -0.743 0.042 1.797
O3 -0.124 -1.014 2.317
C4 -0.458 0.271 0.305
N5 0.647 -0.532 -0.179
Si6 0.554 -1.376 -1.698
C7 -0.252 1.756 0.072
F8 0.968 2.111 0.564
F9 -0.227 2.007 -1.260
H10 0.413 -1.389 1.596
H11 -1.376 -0.009 -0.216
H12 1.534 -0.093 0.031
H13 1.720 -2.272 -1.753
H14 -0.711 -2.130 -1.659
H15 0.552 -0.498 -2.882
H16 -1.010 2.373 0.544

Forces:
O1 2.634 -2.194 -3.596
C2 -3.439 1.338 8.455
O3 0.251 1.144 -5.966
C4 2.768 -0.740 1.508
N5 -9.261 -3.821 -4.344
Si6 -2.553 4.548 0.949
C7 4.770 -3.344 -4.044
F8 -2.192 -0.241 0.268
F9 -0.288 0.830 0.372
H10 -0.453 0.144 2.477
H11 0.745 0.027 -0.397
H12 6.798 3.107 1.986
H13 3.592 -2.580 -0.414
H14 -0.918 -0.837 0.293
H15 0.252 -0.355 0.419
H16 -2.704 2.972 2.034

Work:
O1 -0.049
C2 0.682
O3 0.243
C4 0.149
N5 0.459
Si6 0.080
C7 0.157
F8 0.083
F9 0.034
H10 0.068
H11 0.014
H12 0.189
H13 0.334
H14 0.018
H15 0.025
H16 0.144

Sum of the work: 2.629 eV. Energy above the relaxed shape: 2.644 eV